**Bond lengths and angles (computed, gas phase, atoms numbered as in the SMILES, hydrogens last)**

CCc1cccc(F)c1S[C@@H](C)[C@H]1CC[C@H](C)CC1

bond: length (Å)
C1-C2: 1.527
C2-C3: 1.506
C3:C4: 1.396
C4:C5: 1.388
C5:C6: 1.389
C6:C7: 1.381
C7-F8: 1.344
C7:C9: 1.395
C9-S10: 1.767
S10-C11: 1.834
C11-C12: 1.520
C11-C13: 1.534
C13-C14: 1.529
C14-C15: 1.525
C15-C16: 1.526
C16-C17: 1.521
C16-C18: 1.526
C18-C19: 1.526
C9:C3: 1.407
C19-C13: 1.528
C1-H20: 1.089
C1-H21: 1.090
C1-H22: 1.088
C2-H23: 1.088
C2-H24: 1.091
C4-H25: 1.082
C5-H26: 1.080
C6-H27: 1.080
C11-H28: 1.089
C12-H29: 1.090
C12-H30: 1.089
C12-H31: 1.091
C13-H32: 1.097
C14-H33: 1.094
C14-H34: 1.093
C15-H35: 1.092
C15-H36: 1.095
C16-H37: 1.097
C17-H38: 1.090
C17-H39: 1.090
C17-H40: 1.092
C18-H41: 1.096
C18-H42: 1.092
C19-H43: 1.094
C19-H44: 1.091

angle: value (degrees)
C1-C2-C3: 112.1
C2-C3-C4: 118.8
C2-C3-C9: 122.1
C4-C3-C9: 119.1
C3-C4-C5: 121.6
C4-C5-C6: 119.9
C5-C6-C7: 118.3
C6-C7-F8: 117.5
C6-C7-C9: 123.4
F8-C7-C9: 119.2
C7-C9-S10: 120.9
C7-C9-C3: 117.7
S10-C9-C3: 121.3
C9-S10-C11: 102.1

CCc1cccc(/N=C\[C@@H]2CC[C@@H]3NCNC[C@H]3C2)c1

bond: length (Å)
C1-C2: 1.528
C2-C3: 1.505
C3:C4: 1.394
C4:C5: 1.392
C5:C6: 1.389
C6:C7: 1.395
C7-N8: 1.409
N8=C9: 1.272
C9-C10: 1.521
C10-C11: 1.536
C11-C12: 1.528
C12-C13: 1.519
C13-N14: 1.462
N14-C15: 1.447
C15-N16: 1.462
N16-C17: 1.460
C17-C18: 1.519
C18-C19: 1.521
C7:C20: 1.393
C20:C3: 1.393
C19-C10: 1.533
C18-C13: 1.530
C1-H21: 1.089
C1-H22: 1.089
C1-H23: 1.089
C2-H24: 1.091
C2-H25: 1.092
C4-H26: 1.082
C5-H27: 1.081
C6-H28: 1.081
C9-H29: 1.092
C10-H30: 1.096
C11-H31: 1.093
C11-H32: 1.092
C12-H33: 1.090
C12-H34: 1.096
C13-H35: 1.099
N14-H36: 1.015
C15-H37: 1.100
C15-H38: 1.088
N16-H39: 1.012
C17-H40: 1.091
C17-H41: 1.103
C18-H42: 1.096
C19-H43: 1.088
C19-H44: 1.095
C20-H45: 1.083

angle: value (degrees)
C1-C2-C3: 112.1
C2-C3-C4: 121.3
C2-C3-C20: 119.8
C4-C3-C20: 118.9
C3-C4-C5: 120.3
C4-C5-C6: 120.5
C5-C6-C7: 119.4
C6-C7-N8: 120.8
C6-C7-C20: 119.8
N8-C7-C20: 119.3
C7-N8-C9: 122.1
N8-C9-C10: 132.0
C9-C10-C11: 108.1
C9-C10-C19: 116.3

CCc1cccc(/N=N/c2ncncc2NC)c1

bond: length (Å)
C1-C2: 1.528
C2-C3: 1.504
C3:C4: 1.400
C4:C5: 1.388
C5:C6: 1.390
C6:C7: 1.390
C7-N8: 1.421
N8=N9: 1.251
N9-C10: 1.419
C10:N11: 1.324
N11:C12: 1.331
C12:N13: 1.333
N13:C14: 1.332
C14:C15: 1.399
C15-N16: 1.372
N16-C17: 1.446
C7:C18: 1.397
C18:C3: 1.388
C15:C10: 1.406
C1-H19: 1.089
C1-H20: 1.089
C1-H21: 1.090
C2-H22: 1.091
C2-H23: 1.091
C4-H24: 1.083
C5-H25: 1.081
C6-H26: 1.080
C12-H27: 1.081
C14-H28: 1.082
N16-H29: 1.007
C17-H30: 1.094
C17-H31: 1.089
C17-H32: 1.086
C18-H33: 1.081

angle: value (degrees)
C1-C2-C3: 111.8
C2-C3-C4: 120.3
C2-C3-C18: 120.9
C4-C3-C18: 118.8
C3-C4-C5: 121.1
C4-C5-C6: 119.9
C5-C6-C7: 119.4
C6-C7-N8: 115.2
C6-C7-C18: 120.7
N8-C7-C18: 124.2
C7-N8-N9: 114.2
N8-N9-C10: 114.1
N9-C10-N11: 121.1
N9-C10-C15: 115.7

CCc1cccc(NC(=O)C/C=N/OB(O)O)c1

bond: length (Å)
C1-C2: 1.528
C2-C3: 1.504
C3:C4: 1.396
C4:C5: 1.388
C5:C6: 1.392
C6:C7: 1.393
C7-N8: 1.408
N8-C9: 1.363
C9=O10: 1.214
C9-C11: 1.531
C11-C12: 1.490
C12=N13: 1.275
N13-O14: 1.400
O14-B15: 1.390
B15-O16: 1.355
B15-O17: 1.356
C7:C18: 1.397
C18:C3: 1.389
C1-H19: 1.090
C1-H20: 1.089
C1-H21: 1.090
C2-H22: 1.091
C2-H23: 1.091
C4-H24: 1.082
C5-H25: 1.081
C6-H26: 1.076
N8-H27: 1.007
C11-H28: 1.090
C11-H29: 1.087
C12-H30: 1.086
O16-H31: 0.957
O17-H32: 0.962
C18-H33: 1.085

angle: value (degrees)
C1-C2-C3: 111.9
C2-C3-C4: 120.9
C2-C3-C18: 120.5
C4-C3-C18: 118.5
C3-C4-C5: 120.2
C4-C5-C6: 121.4
C5-C6-C7: 118.5
C6-C7-N8: 123.4
C6-C7-C18: 120.0
N8-C7-C18: 116.6
C7-N8-C9: 128.7
N8-C9-O10: 125.3
N8-C9-C11: 113.1
O10-C9-C11: 121.5